# Bond lengths and angles of CNc1cc([C@@H](N)C#N)cc(Cl)c1C(=O)NS(=O)(=O)c1ncn[nH]1 (calculated, gas phase, atoms numbered as in the SMILES, hydrogens last)

bond      length (Å)
C1-N2     1.450
N2-C3     1.381
C3:C4     1.402
C4:C5     1.387
C5-C6     1.521
C6-N7     1.455
C6-C8     1.479
C8#N9     1.157
C5:C10    1.391
C10:C11   1.385
C11-Cl12  1.727
C11:C13   1.395
C13-C14   1.491
C14=O15   1.205
C14-N16   1.404
N16-S17   1.645
S17=O18   1.418
S17=O19   1.420
S17-C20   1.759
C20:N21   1.318
N21:C22   1.361
C22:N23   1.323
N23:N24   1.344
C13:C3    1.413
N24:C20   1.335
C1-H25    1.094
C1-H26    1.089
C1-H27    1.086
N2-H28    1.013
C4-H29    1.079
C6-H30    1.092
N7-H31    1.011
N7-H32    1.012
C10-H33   1.078
N16-H34   1.013
C22-H35   1.075
N24-H36   1.007

angle         value (degrees)
C1-N2-C3      120.2
N2-C3-C4      120.8
N2-C3-C13     120.6
C4-C3-C13     118.5
C3-C4-C5      120.9
C4-C5-C6      121.2
C4-C5-C10     120.8
C6-C5-C10     118.0
C5-C6-N7      110.8
C5-C6-C8      111.1
N7-C6-C8      113.1
C6-C8-N9      178.2
C5-C10-C11    118.6
C10-C11-Cl12  117.9